Bonds broken and formed (calculated, gas phase, 298.15 K, bond dissociation enthalpies in kcal/mol, from a machine-learned potential, ±0.5 kcal/mol)

O=C(O)CCCCBr + methane (C) -> CC(CCCBr)C(=O)O + hydrogen ([H][H])
Broken: C-H in O=C(O)CCCCBr 94.4, C-H in methane (C) 104.7
Formed: C-C in CC(CCCBr)C(=O)O 83.2, H-H in hydrogen ([H][H]) 104.1
ΔH = 199.1 - 187.3 = 11.8 kcal/mol

O=[N+]([O-])c1ccc(CCCBr)cc1 + chloromethane (CCl) -> CCCBr + O=[N+]([O-])c1ccc(CCl)cc1
Broken: C-C in O=[N+]([O-])c1ccc(CCCBr)cc1 75.8, C-Cl in chloromethane (CCl) 83.6
Formed: C-C in CCCBr 87.8, C-Cl in O=[N+]([O-])c1ccc(CCl)cc1 70.1
ΔH = 159.4 - 157.9 = 1.5 kcal/mol